Deprotonation enthalpies, calculated (isolated molecules, 298.15 K, from a machine-learned potential, ±0.5 kcal/mol):

CS(=O)(=O)CC(=O)NCC1CC1

| ion formed | atom | deprotonation enthalpy (kcal/mol) |
| --- | --- | --- |
| CS(=O)(=O)[CH-]C(=O)NCC1CC1 | C | 344.3 |
| CS(=O)(=O)CC(=O)[N-]CC1CC1 | N | 346.0 |
| [CH2-]S(=O)(=O)CC(=O)NCC1CC1 | C | 357.5 |

CS(=O)(=O)CC(=O)NCC=O

| ion formed | atom | deprotonation enthalpy (kcal/mol) |
| --- | --- | --- |
| CS(=O)(=O)[CH-]C(=O)NCC=O | C | 338.8 |
| CS(=O)(=O)CC(=O)[N-]CC=O | N | 339.3 |
| CS(=O)(=O)CC(=O)N[CH-]C=O | C | 344.0 |
| [CH2-]S(=O)(=O)CC(=O)NCC=O | C | 354.1 |

CS(=O)(=O)CC(=O)NCO

| ion formed | atom | deprotonation enthalpy (kcal/mol) |
| --- | --- | --- |
| CS(=O)(=O)[CH-]C(=O)NCO | C | 337.9 |
| CS(=O)(=O)CC(=O)[N-]CO | N | 340.1 |
| [CH2-]S(=O)(=O)CC(=O)NCO | C | 354.7 |
| CS(=O)(=O)CC(=O)NC[O-] | O | 355.2 |

CS(=O)(=O)CC(=O)NCc1ccccc1

| ion formed | atom | deprotonation enthalpy (kcal/mol) |
| --- | --- | --- |
| CS(=O)(=O)[CH-]C(=O)NCc1ccccc1 | C | 342.9 |
| CS(=O)(=O)CC(=O)[N-]Cc1ccccc1 | N | 343.9 |
| [CH2-]S(=O)(=O)CC(=O)NCc1ccccc1 | C | 355.3 |